Distorted molecules, calculated positions (bohr) and forces (hartree/bohr, ±0.00018). Atoms in the order of the SMILES, hydrogens last

C=C(C)/C=N/C(=O)COC(C)=O:

Energy above the relaxed shape: 0.3087 hartree

C1: at (2.996, 0.016, -7.069); force (0.0059, 0.0385, -0.1299)
C2: at (3.309, -0.852, -4.929); force (-0.0026, -0.0687, 0.2227)
C3: at (4.860, -2.937, -3.998); force (0.0889, -0.0875, 0.0054)
C4: at (1.827, -0.064, -2.408); force (-0.0291, 0.0592, -0.0442)
N5: at (1.814, -0.630, -0.066); force (0.0881, -0.1087, -0.1158)
C6: at (0.427, 0.362, 1.533); force (-0.0116, 0.2277, 0.1110)
O7: at (0.813, 2.819, 2.059); force (-0.0198, -0.0794, -0.0233)
C8: at (-1.182, -0.860, 3.281); force (0.2254, -0.1963, -0.0764)
O9: at (-2.310, 0.127, 4.962); force (-0.0914, 0.1015, 0.1493)
C10: at (-4.287, 1.202, 3.984); force (-0.0390, 0.0357, 0.1417)
C11: at (-5.813, 2.532, 5.681); force (-0.0072, 0.1196, 0.0281)
O12: at (-5.073, 0.977, 2.050); force (-0.0357, -0.0416, -0.2233)
H13: at (1.795, 1.511, -7.442); force (-0.0273, 0.0289, -0.0017)
H14: at (4.052, -0.518, -8.788); force (-0.0030, -0.0067, 0.0166)
H15: at (3.723, -5.107, -3.245); force (0.0331, 0.0752, -0.0276)
H16: at (6.314, -3.359, -5.575); force (-0.0280, -0.0109, 0.0163)
H17: at (6.556, -2.590, -2.406); force (-0.0603, 0.0030, -0.0302)
H18: at (0.543, 1.545, -2.733); force (-0.0030, -0.0039, -0.0110)
H19: at (-1.741, -2.431, 2.295); force (-0.0448, -0.0465, -0.0152)
H20: at (0.629, -2.147, 4.769); force (-0.0354, 0.0278, -0.0495)
H21: at (-7.815, 3.048, 5.175); force (0.0302, -0.0090, -0.0068)
H22: at (-4.566, 4.405, 5.941); force (-0.0339, -0.0301, -0.0011)
H23: at (-5.818, 1.790, 7.430); force (0.0005, -0.0276, 0.0648)

[SiH3]c1cccc([SiH3])c1:

Energy above the relaxed shape: 0.0109 hartree

Si1: at (3.232, 3.013, -3.479); force (0.0431, -0.0547, -0.0178)
C2: at (1.184, 1.692, -1.050); force (-0.0137, 0.0050, 0.0111)
C3: at (0.011, 3.398, 0.597); force (-0.0032, -0.0030, 0.0034)
C4: at (-1.683, 2.559, 2.421); force (-0.0003, 0.0010, 0.0014)
C5: at (-2.229, -0.002, 2.624); force (-0.0004, 0.0008, 0.0006)
C6: at (-1.094, -1.767, 1.017); force (0.0009, 0.0010, -0.0007)
Si7: at (-1.867, -5.194, 1.255); force (0.0002, -0.0007, -0.0003)
C8: at (0.609, -0.877, -0.800); force (0.0019, -0.0009, -0.0021)
H9: at (4.825, 5.027, -2.623); force (0.0034, 0.0160, 0.0065)
H10: at (2.030, 3.543, -5.856); force (-0.0102, 0.0081, -0.0095)
H11: at (5.181, 0.750, -4.183); force (-0.0216, 0.0259, 0.0073)
H12: at (0.432, 5.395, 0.468); force (-0.0003, 0.0006, 0.0002)
H13: at (-2.568, 3.896, 3.687); force (0.0000, -0.0002, 0.0001)
H14: at (-3.543, -0.629, 4.064); force (0.0001, 0.0001, -0.0002)
H15: at (-4.142, -5.817, -0.238); force (0.0001, 0.0002, 0.0001)
H16: at (-2.361, -5.855, 3.919); force (-0.0001, 0.0000, 0.0002)
H17: at (0.271, -6.697, 0.284); force (0.0000, 0.0001, 0.0000)
H18: at (1.532, -2.223, -2.042); force (0.0000, 0.0006, -0.0002)

CC(=O)O[C@@H](COc1ccccc1)C(=O)O:

Energy above the relaxed shape: 0.0725 hartree

C1: at (1.947, 1.539, 7.549); force (-0.0286, 0.0658, 0.1640)
C2: at (-0.312, 2.451, 6.421); force (-0.0211, -0.0047, -0.0481)
O3: at (-2.235, 3.487, 7.043); force (0.0134, -0.0035, 0.0093)
O4: at (0.159, 1.720, 4.009); force (-0.0229, 0.0048, -0.0307)
C5: at (-1.903, 2.014, 2.334); force (0.0008, -0.0002, -0.0043)
C6: at (-0.920, 1.834, -0.340); force (-0.0013, 0.0002, -0.0004)
O7: at (-0.179, -0.694, -0.747); force (0.0003, 0.0002, -0.0003)
C8: at (0.783, -1.283, -3.065); force (0.0000, 0.0000, -0.0004)
C9: at (1.085, 0.444, -5.024); force (-0.0001, -0.0004, 0.0007)
C10: at (2.092, -0.378, -7.318); force (-0.0002, 0.0005, 0.0001)
C11: at (2.786, -2.878, -7.664); force (0.0001, -0.0003, 0.0000)
C12: at (2.470, -4.590, -5.685); force (0.0002, 0.0000, -0.0005)
C13: at (1.477, -3.805, -3.397); force (-0.0001, 0.0000, 0.0007)
C14: at (-3.862, -0.022, 2.854); force (0.0003, 0.0008, -0.0009)
O15: at (-3.680, -1.658, 4.402); force (-0.0001, -0.0005, 0.0008)
O16: at (-5.862, 0.281, 1.312); force (-0.0001, -0.0002, 0.0001)
H17: at (1.560, 2.602, 9.959); force (0.0130, -0.0284, -0.0600)
H18: at (1.966, -0.264, 8.248); force (0.0021, -0.0505, -0.0020)
H19: at (3.620, 2.453, 7.288); force (0.0442, 0.0161, -0.0272)
H20: at (-2.804, 3.846, 2.616); force (0.0000, 0.0002, -0.0002)
H21: at (-2.420, 2.375, -1.651); force (0.0002, 0.0000, -0.0003)
H22: at (0.682, 3.118, -0.554); force (0.0000, 0.0000, 0.0000)
H23: at (0.557, 2.400, -4.800); force (0.0000, 0.0001, -0.0002)
H24: at (2.326, 0.970, -8.835); force (0.0000, 0.0000, -0.0001)
H25: at (3.563, -3.495, -9.447); force (0.0000, -0.0001, -0.0001)
H26: at (3.003, -6.546, -5.929); force (0.0000, 0.0000, 0.0000)
H27: at (1.222, -5.102, -1.841); force (0.0000, 0.0001, 0.0000)
H28: at (-7.033, -1.061, 1.706); force (-0.0001, 0.0000, 0.0000)

O=[N+]([O-])c1ccc(CSCC(F)(F)F)cc1:

Energy above the relaxed shape: 0.1502 hartree

O1: at (-7.851, -4.158, 2.201); force (0.0543, 0.0016, -0.0473)
N2: at (-6.049, -4.647, 0.447); force (-0.0858, 0.3396, 0.2156)
O3: at (-5.882, -6.412, -0.435); force (0.0432, -0.3346, -0.1782)
C4: at (-4.239, -2.501, -0.136); force (-0.1411, 0.0806, 0.1501)
C5: at (-4.640, -0.029, 1.363); force (0.0001, -0.0438, -0.0008)
C6: at (-2.795, 1.779, 1.000); force (-0.0519, 0.0343, 0.0412)
C7: at (-1.049, 1.441, -0.809); force (0.0920, -0.0062, -0.0946)
C8: at (0.852, 3.622, -1.578); force (-0.0185, -0.0584, 0.0755)
S9: at (2.823, 4.022, 1.331); force (-0.0175, 0.0494, -0.0086)
C10: at (4.286, 1.110, 1.967); force (-0.0402, 0.0090, -0.0250)
C11: at (6.378, 0.753, 0.163); force (0.0433, -0.0550, 0.0391)
F12: at (5.638, 0.542, -2.130); force (-0.0201, -0.0063, -0.0454)
F13: at (8.308, 2.294, 0.175); force (0.0020, 0.0366, 0.0080)
F14: at (7.547, -1.475, 0.857); force (-0.0106, -0.0092, -0.0064)
C15: at (-0.617, -0.862, -2.169); force (-0.0409, 0.0161, 0.0511)
C16: at (-2.356, -2.858, -1.495); force (0.1259, 0.0278, -0.0969)
H17: at (-6.143, 0.223, 2.878); force (0.0201, -0.0113, -0.0299)
H18: at (-2.826, 3.720, 2.014); force (-0.0023, -0.0390, -0.0154)
H19: at (-0.101, 5.322, -1.891); force (-0.0084, 0.0281, -0.0059)
H20: at (2.031, 2.956, -2.985); force (0.0181, -0.0037, -0.0338)
H21: at (4.868, 1.406, 3.832); force (0.0159, -0.0051, 0.0275)
H22: at (2.746, -0.315, 1.869); force (0.0220, -0.0023, -0.0019)
H23: at (0.877, -1.214, -3.527); force (-0.0032, 0.0064, 0.0032)
H24: at (-2.107, -4.438, -2.554); force (0.0035, -0.0545, -0.0215)

Clc1ccc(CCCc2ccc(Cl)cc2)cc1:

Energy above the relaxed shape: 0.0739 hartree

Cl1: at (-1.333, -0.687, -10.537); force (0.0001, 0.0001, 0.0000)
C2: at (-0.377, -1.276, -7.463); force (-0.0009, -0.0021, 0.0001)
C3: at (-0.782, -3.651, -6.416); force (-0.0011, -0.0021, -0.0016)
C4: at (-0.018, -4.103, -3.945); force (-0.0069, 0.0055, -0.0247)
C5: at (1.143, -2.224, -2.501); force (-0.0283, -0.0288, -0.0430)
C6: at (1.625, -3.230, -0.036); force (0.0913, 0.1499, 0.0732)
C7: at (-0.310, -3.383, 1.910); force (-0.0400, -0.0349, 0.0039)
C8: at (-2.289, -1.279, 2.076); force (0.0042, 0.0016, -0.0037)
C9: at (-1.239, 1.159, 3.103); force (0.0011, 0.0006, -0.0004)
C10: at (-1.213, 3.349, 1.644); force (0.0005, 0.0011, 0.0005)
C11: at (-0.212, 5.600, 2.571); force (-0.0004, -0.0007, 0.0000)
C12: at (0.780, 5.649, 4.996); force (-0.0003, -0.0004, -0.0007)
Cl13: at (2.043, 8.430, 6.172); force (0.0000, 0.0002, 0.0001)
C14: at (0.770, 3.497, 6.499); force (0.0002, 0.0001, 0.0006)
C15: at (-0.239, 1.273, 5.542); force (-0.0003, -0.0003, 0.0000)
C16: at (1.532, 0.132, -3.608); force (0.0034, 0.0012, 0.0101)
C17: at (0.782, 0.623, -6.082); force (0.0005, -0.0017, 0.0020)
H18: at (-1.677, -5.112, -7.523); force (-0.0003, 0.0000, -0.0011)
H19: at (-0.328, -5.956, -3.138); force (-0.0001, 0.0001, 0.0000)
H20: at (2.900, -1.079, 0.932); force (-0.0243, -0.0490, -0.0207)
H21: at (3.267, -4.298, 0.229); force (0.0145, -0.0335, -0.0043)
H22: at (0.411, -3.806, 3.797); force (0.0054, 0.0007, -0.0054)
H23: at (-1.229, -5.102, 1.233); force (-0.0199, -0.0063, 0.0143)
H24: at (-3.839, -1.920, 3.278); force (0.0014, -0.0009, -0.0001)
H25: at (-3.082, -0.937, 0.205); force (-0.0005, 0.0002, 0.0000)
H26: at (-1.984, 3.304, -0.249); force (0.0000, -0.0001, -0.0002)
H27: at (-0.199, 7.294, 1.432); force (0.0000, -0.0001, 0.0000)
H28: at (1.540, 3.575, 8.389); force (-0.0001, 0.0000, -0.0003)
H29: at (-0.252, -0.397, 6.724); force (0.0000, 0.0001, -0.0001)
H30: at (2.432, 1.613, -2.522); force (0.0003, -0.0002, 0.0010)
H31: at (1.092, 2.453, -6.930); force (0.0003, -0.0001, 0.0006)

CC(=O)OC[C@@H](Cl)c1ccc(C)cc1:

Energy above the relaxed shape: 0.0137 hartree

C1: at (5.320, 0.612, 4.167); force (0.0101, -0.0229, -0.0014)
C2: at (2.941, 2.059, 4.245); force (-0.0351, 0.0309, 0.0250)
O3: at (1.565, 2.359, 6.111); force (0.0264, -0.0099, -0.0364)
O4: at (2.438, 3.176, 1.974); force (0.0077, -0.0150, 0.0107)
C5: at (0.147, 4.582, 1.817); force (0.0121, 0.0092, -0.0023)
C6: at (-2.130, 2.894, 1.774); force (-0.0130, -0.0089, 0.0365)
Cl7: at (-4.773, 4.914, 1.281); force (-0.0067, 0.0054, -0.0053)
C8: at (-1.978, 0.797, -0.084); force (0.0005, -0.0065, 0.0125)
C9: at (-1.676, -1.659, 0.793); force (0.0005, -0.0140, -0.0110)
C10: at (-1.374, -3.637, -0.941); force (0.0032, -0.0232, -0.0104)
C11: at (-1.393, -3.249, -3.619); force (-0.0004, 0.0286, 0.0495)
C12: at (-1.186, -5.365, -5.417); force (0.0395, 0.0037, -0.0069)
C13: at (-1.636, -0.704, -4.386); force (-0.0054, -0.0268, 0.0214)
C14: at (-1.971, 1.231, -2.644); force (0.0024, 0.0056, -0.0205)
H15: at (5.775, -0.078, 6.072); force (-0.0039, 0.0012, -0.0088)
H16: at (5.001, -1.017, 2.856); force (0.0067, 0.0126, 0.0108)
H17: at (6.920, 1.731, 3.476); force (-0.0078, -0.0016, -0.0016)
H18: at (0.056, 5.850, 3.429); force (-0.0027, 0.0031, -0.0010)
H19: at (0.321, 5.630, 0.047); force (-0.0019, -0.0005, 0.0037)
H20: at (-2.456, 2.177, 3.763); force (0.0069, 0.0027, -0.0262)
H21: at (-1.727, -2.100, 2.794); force (0.0015, 0.0032, -0.0010)
H22: at (-1.100, -5.625, -0.207); force (-0.0049, 0.0255, -0.0092)
H23: at (-2.964, -5.753, -6.235); force (-0.0196, -0.0092, -0.0101)
H24: at (-0.400, -7.038, -4.465); force (-0.0055, 0.0043, -0.0068)
H25: at (0.141, -4.769, -6.956); force (-0.0115, -0.0100, 0.0101)
H26: at (-1.715, -0.392, -6.346); force (0.0006, 0.0110, -0.0224)
H27: at (-2.244, 3.129, -3.356); force (0.0002, 0.0012, 0.0012)

N/C=C/c1cccc(CF)c1:

Energy above the relaxed shape: 0.2761 hartree

N1: at (-4.757, -5.146, 3.416); force (0.2082, 0.2199, -0.0554)
C2: at (-2.920, -3.477, 2.359); force (-0.0136, -0.1144, 0.0066)
C3: at (-3.428, -1.325, 1.429); force (-0.0538, 0.1563, 0.0270)
C4: at (-1.736, 0.629, 0.603); force (0.1326, 0.0170, -0.1134)
C5: at (-2.282, 2.882, -0.781); force (0.1156, -0.0709, 0.0060)
C6: at (-0.512, 4.389, -2.239); force (-0.1293, 0.0039, 0.0508)
C7: at (1.729, 3.667, -2.276); force (0.2325, -0.0226, -0.0409)
C8: at (2.992, 1.427, -1.415); force (-0.0701, -0.0306, 0.0218)
C9: at (5.707, 0.597, -1.829); force (-0.0819, 0.0310, 0.1003)
F10: at (6.180, -1.788, -1.319); force (0.0036, -0.0628, 0.0509)
C11: at (1.264, -0.062, -0.214); force (-0.0435, -0.0631, 0.0714)
H12: at (-6.171, -4.646, 3.948); force (-0.2168, 0.0895, 0.0787)
H13: at (-4.573, -6.684, 3.264); force (0.0434, -0.2896, -0.0289)
H14: at (-1.203, -4.321, 1.613); force (-0.0004, -0.0091, 0.0146)
H15: at (-5.090, -0.088, 2.209); force (0.0103, -0.0377, -0.0179)
H16: at (-3.912, 3.390, -0.328); force (-0.1489, 0.0610, 0.0194)
H17: at (-0.881, 6.259, -2.772); force (-0.0169, 0.0188, -0.0114)
H18: at (3.412, 4.738, -3.089); force (-0.0356, 0.0111, -0.0013)
H19: at (6.841, 1.871, -0.908); force (0.0357, 0.0252, 0.0303)
H20: at (6.144, 0.479, -3.507); force (0.0351, 0.0271, -0.1845)
H21: at (1.863, -1.994, 0.727); force (-0.0064, 0.0398, -0.0239)

CSCP:

Energy above the relaxed shape: 0.1501 hartree

C1: at (-2.328, 2.370, -0.486); force (-0.0066, 0.1288, -0.0078)
S2: at (0.556, 1.219, 0.824); force (0.0097, 0.2931, 0.0917)
C3: at (0.448, -1.315, -0.203); force (-0.0087, -0.3374, -0.1595)
P4: at (3.612, -3.494, 0.287); force (-0.0349, 0.0211, 0.0082)
H5: at (-4.097, 2.060, 0.422); force (-0.0121, -0.0288, 0.0047)
H6: at (-2.635, 2.851, -2.686); force (0.0170, -0.0233, 0.0492)
H7: at (-2.315, 4.707, 0.444); force (0.0060, -0.0590, -0.0306)
H8: at (-0.061, -1.729, -2.450); force (0.0181, 0.0182, 0.0466)
H9: at (-1.077, -2.461, 0.663); force (0.0105, -0.0110, -0.0022)
H10: at (3.595, -2.539, 2.809); force (0.0101, -0.0058, -0.0023)
H11: at (5.574, -1.866, -0.586); force (-0.0092, 0.0039, 0.0019)